Calculated positions (Å), relaxed molecules. Atoms in the order of the SMILES, hydrogens last

atom x y z
C1 -2.575 1.123 -0.837
C2 -2.028 1.586 0.355
C3 -0.665 1.455 0.593
C4 0.169 0.862 -0.354
C5 1.635 0.677 -0.080
C6 1.945 -0.637 0.613
O7 1.437 -1.752 -0.096
C8 0.637 -2.443 0.835
O9 1.145 -2.079 2.094
O10 1.284 -0.650 1.864
C11 -0.388 0.403 -1.547
C12 -1.751 0.533 -1.789
H13 -3.635 1.223 -1.024
H14 -2.662 2.046 1.100
H15 -0.245 1.804 1.527
H16 2.022 1.483 0.545
H17 2.203 0.685 -1.011
H18 3.019 -0.780 0.755
H19 -0.407 -2.137 0.737
H20 0.773 -3.516 0.728
H21 0.251 -0.063 -2.285
H22 -2.168 0.173 -2.720

Bonds of each atom but hydrogen, with their lengths:
C1: C2 1.391, C12 1.390, H13 1.081
C2: C1 1.391, C3 1.390, H14 1.081
C3: C2 1.390, C4 1.394, H15 1.082
C4: C3 1.394, C5 1.503, C11 1.394
C5: C4 1.503, C6 1.518, H16 1.091, H17 1.091
C6: C5 1.518, O7 1.416, O10 1.415, H18 1.093
O7: C6 1.416, C8 1.409
C8: O7 1.409, O9 1.406, H19 1.092, H20 1.087
O9: C8 1.406, O10 1.454
O10: C6 1.415, O9 1.454
C11: C4 1.394, C12 1.390, H21 1.082
C12: C1 1.390, C11 1.390, H22 1.082

Aromatic bonds: C1:C2, C1:C12, C2:C3, C3:C4, C4:C11, C11:C12

SMILES: c1ccc(C[C@@H]2OCOO2)cc1


atom x y z
C1 -2.426 -0.001 -0.936
C2 -1.296 -0.297 -0.272
C3 -0.836 -1.698 -0.272
C4 0.350 -2.186 -0.672
C5 1.434 -1.377 -1.263
C6 2.660 -2.133 -1.707
O7 1.349 -0.169 -1.394
Si8 -0.470 1.068 0.745
C9 0.998 0.434 1.708
C10 -0.025 2.518 -0.337
C11 -1.761 1.625 1.984
H12 -2.971 -0.744 -1.508
H13 -2.826 1.005 -0.952
H14 -1.559 -2.423 0.090
H15 0.522 -3.254 -0.602
H16 2.382 -2.885 -2.447
H17 3.095 -2.660 -0.859
H18 3.384 -1.446 -2.130
H19 1.859 0.248 1.070
H20 1.285 1.175 2.456
H21 0.754 -0.488 2.238
H22 0.381 3.332 0.267
H23 -0.909 2.900 -0.851
H24 0.711 2.232 -1.085
H25 -2.052 0.808 2.646
H26 -2.662 1.982 1.485
H27 -1.377 2.438 2.603

Bonds of each atom but hydrogen, with their lengths:
C1: C2 1.344, H12 1.085, H13 1.083
C2: C1 1.344, C3 1.475, Si8 1.892
C3: C2 1.475, C4 1.343, H14 1.086
C4: C3 1.343, C5 1.476, H15 1.084
C5: C4 1.476, C6 1.507, O7 1.218
C6: C5 1.507, H16 1.091, H17 1.089, H18 1.084
O7: C5 1.218
Si8: C2 1.892, C9 1.867, C10 1.863, C11 1.874
C9: Si8 1.867, H19 1.088, H20 1.091, H21 1.091
C10: Si8 1.863, H22 1.092, H23 1.092, H24 1.088
C11: Si8 1.874, H25 1.091, H26 1.090, H27 1.092

Double bonds: C1=C2, C3=C4, C5=O7

C3=C4 Z: C2 and C5 on the same side

SMILES: C=C(/C=C\C(C)=O)[Si](C)(C)C